# Reaction enthalpies from bond strengths (calculated, gas phase, 298.15 K, bond dissociation enthalpies in kJ/mol, machine-learned potential, ±2 kJ/mol)

CSC(=O)CC1CO1 + chlorine (ClCl) -> chloromethyloxirane (ClCC1CO1) + CSC(=O)Cl: ΔH -95.4 kJ/mol
  broken: C-C in CSC(=O)CC1CO1 334.0, Cl-Cl in chlorine (ClCl) 242.0
  formed: C-Cl in chloromethyloxirane (ClCC1CO1) 340.8, C-Cl in CSC(=O)Cl 330.6